## Conformers of C[S@@](=O)C[C@@H](F)c1ccc(Cl)cc1, calculated (gas phase, atoms numbered as in the SMILES, hydrogens last, ±0.004 eV)

conformer: shape, relative energy (eV)
1: C1-S2-C4-C5 -167°; S2-C4-C5-F6 177°; C4-C5-C7-C8 95°, 0.000
2: C1-S2-C4-C5 -65°; S2-C4-C5-F6 84°; C4-C5-C7-C8 81°, 0.005
3: C1-S2-C4-C5 78°; S2-C4-C5-F6 -73°; C4-C5-C7-C8 65°, 0.102